**Bonds broken and formed, calculated (gas phase, 298.15 K, bond dissociation enthalpies in kJ/mol, ±1.8 kJ/mol)**

CC(C)S + C -> CC(C)(C)S + [H][H]; broken C-H in CC(C)S 388.2, C-H in C 438.0; formed C-C in CC(C)(C)S 349.7, H-H in [H][H] 435.4; ΔH 826.2 - 785.1 = 41.1 kJ/mol

CC(C)[N+](=O)[O-] + Cl -> CC(CCl)[N+](=O)[O-] + [H][H]; broken C-H in CC(C)[N+](=O)[O-] 431.5, Cl-H in Cl 431.1; formed C-Cl in CC(CCl)[N+](=O)[O-] 351.2, H-H in [H][H] 435.4; ΔH 862.6 - 786.6 = 76.0 kJ/mol

CC(C=O)CC(C)(C)C + CCl -> CCC(C=O)CC(C)(C)C + Cl; broken C-H in CC(C=O)CC(C)(C)C 423.6, C-Cl in CCl 349.7; formed C-C in CCC(C=O)CC(C)(C)C 373.4, H-Cl in Cl 431.1; ΔH 773.3 - 804.5 = -31.2 kJ/mol